Calculated geometry and vibrations (isolated molecules, Å, at the energy minimum)

O=C(O)[C@@H]1CN[C@@H]2C[C@@H]2C1, C7H11NO2:

Harmonic vibrations (cm^-1): 47, 107, 165, 242, 291, 350, 385, 415, 492, 530, 596, 614, 694, 742, 748, 788, 828, 848, 881, 907, 936, 977, 1038, 1048, 1071, 1088, 1125, 1134, 1158, 1175, 1206, 1252, 1263, 1284, 1308, 1328, 1360, 1392, 1402, 1422, 1425, 1485, 1499, 1504, 1508, 1800, 3032, 3040, 3048, 3097, 3112, 3140, 3143, 3164, 3230, 3560, 3768
Zero-point energy: 113.2 kcal/mol
Entropy at 298.15 K (vibrations below 60 cm^-1 counted as 60): 382.4 J/(mol K)
Rotational constants (GHz): 2.075, 1.230, 1.109

21
C7H11NO2
O -0.742 2.348 -0.406
C 0.099 1.628 -0.885
O 1.333 2.080 -1.189
C -0.080 0.175 -1.249
C -1.451 -0.339 -0.814
N -1.643 -0.348 0.625
C -0.586 -0.975 1.378
C 0.579 -0.144 1.857
C 0.775 -1.145 0.753
C 1.015 -0.742 -0.684
H 1.342 3.016 -0.952
H -0.002 0.147 -2.340
H -1.560 -1.358 -1.192
H -2.243 0.264 -1.255
H -1.790 0.600 0.941
H -0.914 -1.768 2.037
H 1.009 -0.367 2.821
H 0.555 0.906 1.602
H 1.302 -2.044 1.045
H 1.007 -1.649 -1.292
H 1.996 -0.285 -0.802

O=C(O)[C@@H]1CN[C@@H]2C[C@H]2C1, C7H11NO2:

Harmonic vibrations (cm^-1): 32, 88, 179, 241, 299, 328, 373, 401, 449, 509, 537, 609, 651, 743, 786, 794, 842, 854, 892, 912, 966, 984, 1009, 1042, 1064, 1078, 1124, 1128, 1164, 1186, 1197, 1232, 1264, 1287, 1304, 1311, 1340, 1376, 1417, 1422, 1450, 1462, 1496, 1509, 1522, 1811, 3046, 3057, 3059, 3078, 3104, 3115, 3136, 3138, 3234, 3536, 3765
Zero-point energy: 112.8 kcal/mol
Entropy at 298.15 K (vibrations below 60 cm^-1 counted as 60): 386.7 J/(mol K)
Rotational constants (GHz): 3.011, 0.876, 0.759

21
C7H11NO2
O 2.769 0.812 -1.007
C 2.007 -0.087 -1.251
O 2.184 -0.915 -2.305
C 0.746 -0.403 -0.494
C -0.417 0.364 -1.225
N -1.766 0.197 -0.613
C -1.535 -0.273 0.723
C -1.752 0.285 2.107
C -0.472 0.559 1.347
C 0.868 -0.054 1.031
H 2.985 -0.612 -2.752
H 0.556 -1.469 -0.612
H -0.452 0.034 -2.262
H -0.162 1.425 -1.230
H -2.312 -0.463 -1.149
H -1.303 -1.334 0.798
H -2.361 1.162 2.268
H -1.807 -0.463 2.885
H -0.533 1.569 0.957
H 1.697 0.632 1.193
H 1.060 -0.968 1.593

O=C(O)[C@@H]1CN[C@@H]2COCCC[C@@H]21, C9H15NO3:

Harmonic vibrations (cm^-1): 44, 49, 117, 130, 154, 229, 248, 288, 305, 314, 357, 405, 453, 558, 575, 638, 645, 678, 709, 746, 787, 817, 855, 867, 905, 919, 939, 983, 996, 1029, 1040, 1065, 1070, 1104, 1110, 1144, 1161, 1175, 1189, 1211, 1241, 1259, 1276, 1285, 1308, 1317, 1321, 1341, 1355, 1368, 1382, 1388, 1405, 1411, 1421, 1428, 1486, 1487, 1493, 1505, 1517, 1529, 1812, 2996, 3003, 3027, 3036, 3037, 3049, 3056, 3073, 3075, 3082, 3095, 3100, 3114, 3528, 3766
Zero-point energy: 153.5 kcal/mol
Entropy at 298.15 K (vibrations below 60 cm^-1 counted as 60): 443.7 J/(mol K)
Rotational constants (GHz): 1.434, 0.588, 0.494

28
C9H15NO3
O 3.058 1.362 -0.564
C 2.501 0.470 -1.147
O 3.148 -0.656 -1.525
C 1.047 0.414 -1.520
C 0.331 1.776 -1.458
N -1.022 1.518 -0.941
C -1.184 0.067 -0.863
C -2.290 -0.274 0.120
O -2.045 0.297 1.392
C -1.431 -0.577 2.322
C -0.191 -1.288 1.791
C 0.662 -0.410 0.878
C 0.220 -0.497 -0.583
H 4.061 -0.553 -1.229
H 0.989 -0.002 -2.526
H 0.873 2.463 -0.811
H 0.283 2.219 -2.452
H -1.097 1.876 0.002
H -1.501 -0.303 -1.845
H -3.218 0.165 -0.244
H -2.428 -1.357 0.193
H -1.161 0.062 3.162
H -2.162 -1.312 2.678
H -0.473 -2.196 1.253
H 0.388 -1.616 2.656
H 1.702 -0.736 0.940
H 0.643 0.626 1.224
H 0.296 -1.538 -0.904